# Calculated tautomers (isolated molecules, 298.15 K, ±2 kJ/mol)

tautomer A,tautomer B,ΔH (A to B) (kJ/mol),ΔG (A to B) (kJ/mol),B at equilibrium (%)
C=C(O)N1CCOC(Cl)C1,CC(=O)N1CCOC(Cl)C1,-102,-103,>99
CCOC(O)=NCC(C)(C)C,CCOC(=O)NCC(C)(C)C,-80,-81,>99
CN(C)C(C)(C)C=[N+]([O-])O,CN(C)C(C)(C)C[N+](=O)[O-],-47,-49,>99
C=C1C=C(N(C=O)NCN)C(SC)=C(SCN)N1,CSc1c(N(C=O)NCN)cc(C)nc1SCN,-92,-92,>99